Bond lengths and angles of C=C(/C=C/C(=O)O)CC(=O)O, computed (gas phase, atoms numbered as in the SMILES, hydrogens last)

bond	length (Å)
C1=C2	1.340
C2-C3	1.456
C3=C4	1.340
C4-C5	1.474
C5=O6	1.205
C5-O7	1.351
C2-C8	1.500
C8-C9	1.511
C9=O10	1.200
C9-O11	1.350

angle	value (degrees)
C1-C2-C3	119.8
C1-C2-C8	121.5
C3-C2-C8	118.7
C2-C3-C4	125.2
C3-C4-C5	119.8
C4-C5-O6	126.1
C4-C5-O7	111.3
O6-C5-O7	122.6
C2-C8-C9	112.7
C8-C9-O10	125.9
C8-C9-O11	111.1
O10-C9-O11	123.0